**Computed enthalpies of isomers (gas phase, 298.15 K)**

C8H13NO2 (±0.2 kcal/mol):

isomer	relative enthalpy (kcal/mol)
C=C(/C=C/N(C)C)OC(C)=O	0.0
C=C(/C=C\N(C)C)OC(C)=O	4.6

C6H10F3OP (±0.2 kcal/mol):

isomer	relative enthalpy (kcal/mol)
CP(C)C/C=C\OC(F)(F)F	0.0
CP(C)C/C=C/OC(F)(F)F	1.1

C4H6N2S (±0.3 kcal/mol):

isomer	relative enthalpy (kcal/mol)
Cc1nc(N)cs1	0.0
Nc1ccc(S)[nH]1	9.3
CSc1cnc[nH]1	10.0
NCc1cncs1	11.0
CNc1cncs1	16.7
CSc1cc[nH]n1	18.9
N#CCC(=S)CN	26.1
N#CC[N@@]1C[C@H]1S	45.2

C6H8F3NO (±0.5 kcal/mol):

isomer	relative enthalpy (kcal/mol)
C=CCC(=O)NCC(F)(F)F	0.0
C=CCNC(=O)CC(F)(F)F	1.3
NCC(=O)/C=C/CC(F)(F)F	10.7
NC/C=C/C(=O)CC(F)(F)F	13.1
CC(=O)CC/N=C/C(F)(F)F	13.4
C=C(C)/C=N/COC(F)(F)F	18.9
C=CN[C@@H](C=C)OC(F)(F)F	27.0
C=C[C@@H](N)O/C=C/C(F)(F)F	30.1